**Computed bonds broken and formed (gas phase, 298.15 K, bond dissociation enthalpies in kJ/mol, ±1.8 kJ/mol)**

C#CCBr + chloromethane (CCl) -> propyne (C#CC) + ClCBr
Broken: C-C in C#CCBr 509.1, C-Cl in chloromethane (CCl) 349.7
Formed: C-C in propyne (C#CC) 528.0, C-Cl in ClCBr 332.8
ΔH = 858.8 - 860.8 = -2.0 kJ/mol